## Conformers of N[C@H]1C[C@H](Br)NCO[C@@]1(O/C(CCO)=N/O)S[C@H]1C[C@@H]1Cl, calculated (isolated molecules, atoms numbered as in the SMILES, hydrogens last, machine-learned potential, ±0.4 kJ/mol)

conformer: shape, relative energy (kJ/mol)
1: H22-N1-C2-C3 172°; O8-C9-O10-C11 -64°; C9-O10-C11-C12 -178°; O10-C11-C12-C13 51°; C11-C12-C13-O14 55°, 0.00
2: H22-N1-C2-C3 177°; O8-C9-O10-C11 -169°; C9-O10-C11-C12 162°; O10-C11-C12-C13 -85°; C11-C12-C13-O14 -57°; hydrogen bond N1-H···N15 2.22 Å; hydrogen bond O16-H···O14 1.98 Å, 5.18
3: H22-N1-C2-C3 -180°; O8-C9-O10-C11 55°; C9-O10-C11-C12 -69°; O10-C11-C12-C13 108°; C11-C12-C13-O14 -176°, 9.09
4: H22-N1-C2-C3 -46°; O8-C9-O10-C11 53°; C9-O10-C11-C12 174°; O10-C11-C12-C13 88°; C11-C12-C13-O14 53°; hydrogen bond O14-H···O16 2.12 Å, 9.42
5: H22-N1-C2-C3 -73°; O8-C9-O10-C11 -180°; C9-O10-C11-C12 179°; O10-C11-C12-C13 -12°; C11-C12-C13-O14 79°, 20.67